Calculated bond dissociation enthalpies of O=Cc1cc(S)[nH]n1 (isolated molecules, 298.15 K, ±0.5 kcal/mol)

bond: radicals formed; bond dissociation enthalpy (kcal/mol)
- S-H: O=Cc1cc([S])[nH]n1 + hydrogen atom, [H]; 77.3
- C-H: O=[C]c1cc(S)[nH]n1 + hydrogen atom, [H]; 92.3
- C-S: O=Cc1c[c][nH]n1 + sulfanyl radical, [SH]; 94.2
- N-H: O=CC1=N[N]C(S)=C1 + hydrogen atom, [H]; 99.9
- C-C: formyl radical, [CH]=O + Sc1c[c]n[nH]1; 103.5
- C-H: O=Cc1[c]c(S)[nH]n1 + hydrogen atom, [H]; 122.6